Conformers, computed (gas phase, atoms numbered as in the SMILES, hydrogens last, ±0.1 kcal/mol)

O=[N+]([O-])N1CCC(O)CC1:

conformer	shape	relative energy (kcal/mol)
1	O1-N2-N4-C5 158°; C6-C7-O8-H16 -65°	0.00
2	O1-N2-N4-C5 159°; C6-C7-O8-H16 176°	0.76
3	O1-N2-N4-C5 159°; C6-C7-O8-H16 -61°	1.23
4	O1-N2-N4-C5 159°; C6-C7-O8-H16 63°	1.47
5	O1-N2-N4-C5 159°; C6-C7-O8-H16 -63°	2.37

O=C1OC[C@H](CCO)[C@H]1c1ccccc1:

conformer	shape	relative energy (kcal/mol)
1	C4-C5-C6-C7 -178°; C5-C6-C7-O8 -55°; C6-C7-O8-H23 86°; C5-C9-C10-C11 -122°	0.00
2	C4-C5-C6-C7 69°; C5-C6-C7-O8 -64°; C6-C7-O8-H23 -178°; C5-C9-C10-C11 -105°	0.02
3	C4-C5-C6-C7 68°; C5-C6-C7-O8 -63°; C6-C7-O8-H23 -76°; C5-C9-C10-C11 -104°	0.68
4	C4-C5-C6-C7 62°; C5-C6-C7-O8 56°; C6-C7-O8-H23 66°; C5-C9-C10-C11 -105°	1.06
5	C4-C5-C6-C7 180°; C5-C6-C7-O8 -55°; C6-C7-O8-H23 -174°; C5-C9-C10-C11 -65°	1.33

O=C1OC[C@H](CCO)[C@@H]1c1ccccc1:

conformer	shape	relative energy (kcal/mol)
1	C4-C5-C6-C7 71°; C5-C6-C7-O8 -64°; C6-C7-O8-H23 -177°; C5-C9-C10-C11 -81°	0.00
2	C4-C5-C6-C7 69°; C5-C6-C7-O8 57°; C6-C7-O8-H23 176°; C5-C9-C10-C11 -95°	0.36
3	C4-C5-C6-C7 67°; C5-C6-C7-O8 -64°; C6-C7-O8-H23 -72°; C5-C9-C10-C11 -81°	0.40
4	C4-C5-C6-C7 85°; C5-C6-C7-O8 -61°; C6-C7-O8-H23 -178°; C5-C9-C10-C11 -96°	0.46
5	C4-C5-C6-C7 162°; C5-C6-C7-O8 57°; C6-C7-O8-H23 58°; C5-C9-C10-C11 -65°	0.54

CS(=O)(=O)[N@]1C[C@H]1B(O)O:

conformer	shape	relative energy (kcal/mol)
1	C1-S2-N5-C6 -96°; C6-C7-B8-O9 -115°; C7-B8-O9-H17 180°; C7-B8-O10-H18 6°	0.00
2	C1-S2-N5-C6 162°; C6-C7-B8-O9 -118°; C7-B8-O9-H17 0°; C7-B8-O10-H18 4°	2.39
3	C1-S2-N5-C6 158°; C6-C7-B8-O9 5°; C7-B8-O9-H17 176°; C7-B8-O10-H18 -180°	5.45